# Electron affinities of radicals (calculated, isolated molecules, 298.15 K, ±0.4 kcal/mol)

{"radical": "[CH2]C(=O)COOC", "anion": "[CH2-]C(=O)COOC", "electron_affinity_kcal_per_mol": 45.3}